**Bond lengths and angles of O=[N+]([O-])[C@@H]1CS[C@H](C[C@@H]2CCCNC2)C1, computed (gas phase, atoms numbered as in the SMILES, hydrogens last)**

{"bond": "O1=N2", "length_angstrom": 1.221}
{"bond": "N2-O3", "length_angstrom": 1.221}
{"bond": "N2-C4", "length_angstrom": 1.502}
{"bond": "C4-C5", "length_angstrom": 1.520}
{"bond": "C5-S6", "length_angstrom": 1.821}
{"bond": "S6-C7", "length_angstrom": 1.839}
{"bond": "C7-C8", "length_angstrom": 1.520}
{"bond": "C8-C9", "length_angstrom": 1.525}
{"bond": "C9-C10", "length_angstrom": 1.527}
{"bond": "C10-C11", "length_angstrom": 1.524}
{"bond": "C11-C12", "length_angstrom": 1.525}
{"bond": "C12-N13", "length_angstrom": 1.459}
{"bond": "N13-C14", "length_angstrom": 1.458}
{"bond": "C7-C15", "length_angstrom": 1.522}
{"bond": "C15-C4", "length_angstrom": 1.518}
{"bond": "C14-C9", "length_angstrom": 1.531}
{"bond": "C4-H16", "length_angstrom": 1.086}
{"bond": "C5-H17", "length_angstrom": 1.087}
{"bond": "C5-H18", "length_angstrom": 1.087}
{"bond": "C7-H19", "length_angstrom": 1.090}
{"bond": "C8-H20", "length_angstrom": 1.093}
{"bond": "C8-H21", "length_angstrom": 1.096}
{"bond": "C9-H22", "length_angstrom": 1.097}
{"bond": "C10-H23", "length_angstrom": 1.092}
{"bond": "C10-H24", "length_angstrom": 1.096}
{"bond": "C11-H25", "length_angstrom": 1.092}
{"bond": "C11-H26", "length_angstrom": 1.094}
{"bond": "C12-H27", "length_angstrom": 1.090}
{"bond": "C12-H28", "length_angstrom": 1.094}
{"bond": "N13-H29", "length_angstrom": 1.013}
{"bond": "C14-H30", "length_angstrom": 1.096}
{"bond": "C14-H31", "length_angstrom": 1.091}
{"bond": "C15-H32", "length_angstrom": 1.090}
{"bond": "C15-H33", "length_angstrom": 1.091}

{"angle": "O1-N2-O3", "value_degrees": 125.3}
{"angle": "O1-N2-C4", "value_degrees": 117.4}
{"angle": "O3-N2-C4", "value_degrees": 117.2}
{"angle": "N2-C4-C5", "value_degrees": 111.0}
{"angle": "N2-C4-C15", "value_degrees": 110.7}
{"angle": "C5-C4-C15", "value_degrees": 106.6}
{"angle": "C4-C5-S6", "value_degrees": 104.7}
{"angle": "C5-S6-C7", "value_degrees": 94.5}
{"angle": "S6-C7-C8", "value_degrees": 111.7}
{"angle": "S6-C7-C15", "value_degrees": 105.2}
{"angle": "C8-C7-C15", "value_degrees": 113.3}
{"angle": "C7-C8-C9", "value_degrees": 114.9}
{"angle": "C8-C9-C10", "value_degrees": 110.4}
{"angle": "C8-C9-C14", "value_degrees": 112.5}